Electron affinities of radicals, calculated (isolated molecules, 298.15 K, ±2 kJ/mol)

radical	anion	electron affinity (kJ/mol)
COC1=C[N]C(C2CC2)=N1	COc1c[n-]c(C2CC2)n1	189.4
COC1=C[N]C(C(C)C)=N1	COc1c[n-]c(C(C)C)n1	200.0
COC1=C[N]C(C(C)(C)C)=N1	COc1c[n-]c(C(C)(C)C)n1	201.3
[CH2]C(=O)c1nc(OC)c[nH]1	[CH2-]C(=O)c1nc(OC)c[nH]1	215.1
COC1=C[N]C(C#N)=N1	COc1c[n-]c(C#N)n1	291.2
COC1=C[N]C(C(=O)O)=N1	COc1c[n-]c(C(=O)O)n1	297.7
COc1c[nH]c(C([O])=O)n1	COc1c[nH]c(C(=O)[O-])n1	376.2